**Bonds broken and formed, computed (isolated molecules, 298.15 K, bond dissociation enthalpies in kJ/mol, machine-learned potential, ±3 kJ/mol)**

CCCC=Cc1cccc([N+](=O)[O-])c1 + hydrogen sulfide, S -> CCCC=CS + nitrobenzene, O=[N+]([O-])c1ccccc1; broken C-C in CCCC=Cc1cccc([N+](=O)[O-])c1 493, S-H in hydrogen sulfide, S 380; formed C-S in CCCC=CS 364, C-H in nitrobenzene, O=[N+]([O-])c1ccccc1 475; ΔH 873 - 839 = 34 kJ/mol